Enthalpies of isomers, computed (isolated molecules, 298.15 K)

**C6H12S (±0.3 kcal/mol)**

isomer: relative enthalpy (kcal/mol)
CC(=S)C(C)(C)C: 0.0
CCC(=S)C(C)C: 1.4
C=CC[C@@H](C)SC: 8.4
C[C@@H](S)CC1CC1: 12.1
C[C@@H](CS)C1CC1: 12.3

**C8H7NO4 (±0.6 kcal/mol)**

O=C(O)Cc1ncccc1C(=O)O: 0.0
CC(=O)Oc1ncccc1C(=O)O: 8.2
CC(=O)Oc1cccnc1C(=O)O: 10.2
COC(=O)c1cccnc1C(=O)O: 14.7
O=C(O)Cc1ccc([N+](=O)[O-])cc1: 72.8
O=C(O)Cc1cccc([N+](=O)[O-])c1: 72.9
CC(=O)Oc1ccc([N+](=O)[O-])cc1: 81.6
COC(=O)c1cccc([N+](=O)[O-])c1: 81.6
COC(=O)c1ccc([N+](=O)[O-])cc1: 81.9
CC(=O)Oc1cccc([N+](=O)[O-])c1: 82.0
CC(=O)Oc1ccc(ON=O)cc1: 82.5
CC(=O)c1cccnc1C(=O)OO: 84.5

**C5H10BrNO2S (±0.5 kcal/mol)**

C[S@@](=O)CC[C@H](Br)C(N)=O: 0.0
CN(C[S@@](C)=O)C(=O)CBr: 15.4
O=S(=O)(CC1CC1)NCBr: 23.6
O=S(=O)(CBr)NCC1CC1: 29.0
CS(=O)(=O)[C@@H]1CCN(Br)C1: 29.1
CO/C(C[S@@](C)=O)=N/CBr: 30.5

**C7H9Cl (±0.18 kcal/mol)**

C[C@H]1C=C[C@H](Cl)C=C1: 0.0
C[C@H]1C=C[C@@H](Cl)C=C1: 0.1